Computed heats of reaction (gas phase, 298.15 K, from a machine-learned potential, ±3 kJ/mol)

reaction: type; heat of reaction (kJ/mol); Gibbs energy of reaction (kJ/mol)
C=CCSC=CS(C)=O + [H][H] → C=CCSCCS(C)=O: hydrogenation of the C=C bond; -123.1; -83.5
C=CCSC=CS(C)=O + Br → C=CCSCC(Br)S(C)=O: addition of hydrogen bromide to the C=C bond; -51.2; -3.8
C=CCSC=CS(C)=O + BrBr → CS(=O)C=CSCC(Br)CBr: addition of bromine to the C=C bond; -116.5; -65.2
C=CCSC=CS(C)=O + C → C=C + CCSC=CS(C)=O: exchange of groups with methane; 22.3; 18.0